Geometry and vibrations of O=C(N[C@@]1(F)CCO[C@@H]1Sc1ccccn1)N1CCCNC1, C14H19FN4O2S, calculated (isolated molecules, Å, at the energy minimum)

41
C14H19FN4O2S
H 0.373 1.004 3.928
C -1.816 0.808 4.065
H -1.698 -0.118 4.628
C -2.707 -1.024 -0.556
H -2.319 1.077 1.053
O 2.102 0.845 2.162
N 0.149 0.677 0.999
H 3.016 -1.967 -2.145
C 3.583 0.785 -0.134
H 1.073 -0.679 -2.569
H -0.254 0.361 0.124
H 2.077 1.538 -2.096
H 0.500 1.250 -1.357
C -2.639 -0.765 -3.274
F -0.265 -0.987 2.557
C -1.875 0.008 -2.421
N 2.164 1.130 -0.096
C -0.530 1.194 3.360
H -2.580 -0.620 -4.342
H -1.213 0.769 -2.817
N 1.595 -0.501 -1.721
C -3.527 -1.852 -1.338
C -0.602 0.301 2.135
H -0.555 2.236 3.045
C 2.991 -0.912 -1.880
H -4.099 -2.351 -3.337
H 4.069 1.457 -0.845
H 3.486 -0.349 -2.687
H -4.184 -2.562 -0.859
S -2.785 -1.253 1.182
H -2.209 1.583 4.717
C 3.741 -0.667 -0.577
C 1.515 0.857 1.096
H 3.335 -1.316 0.201
C 1.533 0.911 -1.375
H 4.797 -0.909 -0.706
C -3.480 -1.725 -2.711
H 4.002 0.955 0.852
O -2.777 0.610 3.013
N -1.882 -0.119 -1.084
C -2.110 0.318 1.808

Frequencies (harmonic, cm-1): 22, 27, 38, 58, 72, 83, 104, 112, 116, 166, 178, 195, 211, 236, 270, 286, 322, 353, 396, 401, 407, 422, 451, 467, 473, 492, 518, 536, 579, 625, 638, 648, 660, 739, 746, 760, 768, 780, 788, 788, 827, 857, 889, 892, 899, 903, 942, 944, 978, 988, 998, 1001, 1006, 1009, 1022, 1066, 1075, 1085, 1111, 1114, 1124, 1150, 1157, 1163, 1172, 1174, 1195, 1233, 1236, 1240, 1269, 1274, 1286, 1296, 1307, 1307, 1315, 1324, 1348, 1375, 1380, 1390, 1398, 1430, 1435, 1450, 1471, 1483, 1485, 1493, 1495, 1510, 1531, 1538, 1598, 1602, 1635, 1747, 2937, 2957, 3043, 3048, 3056, 3073, 3086, 3093, 3102, 3122, 3131, 3158, 3163, 3177, 3192, 3207, 3218, 3490, 3524
Zero-point energy: 9.133 eV
Entropy at 298.15 K (vibrations below 60 cm^-1 counted as 60): 604.2 J/(mol K)
Rotational constants (GHz): 0.311, 0.250, 0.153